# Computed tautomers (gas phase, 298.15 K, ±1.5 to 4 kJ/mol)

tautomer A: tautomer B, ΔH (A to B) (kJ/mol), ΔG (A to B) (kJ/mol), B at equilibrium (%)
N=C(O)c1ccccc1C(O)=Nc1cccnc1: NC(=O)c1ccccc1C(=O)Nc1cccnc1, -109, -110, >99
NC(=O)c1ccccc1C(O)=Nc1cccnc1: NC(=O)c1ccccc1C(=O)Nc1cccnc1, -50, -51, >99
N=C(O)c1ccccc1C(=O)Nc1cccnc1: NC(=O)c1ccccc1C(=O)Nc1cccnc1, -58, -59, >99
N=C(O)c1ccccc1OC(F)(F)F: NC(=O)c1ccccc1OC(F)(F)F, -53, -54, >99
N=C(O)c1ccnc(C=Cc2nccnc2Oc2ccccc2)c1: NC(=O)c1ccnc(C=Cc2nccnc2Oc2ccccc2)c1, -47, -49, >99
N=C(O)c1ccnnc1: NC(=O)c1ccnnc1, -48, -50, >99
N=C(O)c1cn[nH]c1: NC(=O)c1cn[nH]c1, -47, -49, >99
NC(O)=C1C=NN=C1: NC(=O)c1cn[nH]c1, -130, -127, >99
NC(=O)C1C=NN=C1: NC(=O)c1cn[nH]c1, -109, -108, >99
N=C(O)C1C=NN=C1: NC(=O)c1cn[nH]c1, -162, -163, >99
NC(=O)c1c[nH]nn1: NC(=O)c1cn[nH]n1, -7, -8, 96
NC(O)=C1C=NN=N1: NC(=O)c1cn[nH]n1, -108, -110, >99
N=C(O)c1cn[nH]n1: NC(=O)c1cn[nH]n1, -53, -55, >99
NC(=O)c1cnn[nH]1: NC(=O)c1cn[nH]n1, -18, -16, >99
NC(=O)c1cnc(Br)c(OC(O)=C2NCCCO2)c1: NC(=O)c1cnc(Br)c(OC(=O)C2NCCCO2)c1, -84, -83, >99
N=C(O)c1cnc(Br)c(OC(O)=C2NCCCO2)c1: NC(=O)c1cnc(Br)c(OC(=O)C2NCCCO2)c1, -133, -133, >99
N=C(O)c1cnc(Br)c(OC(=O)C2NCCCO2)c1: NC(=O)c1cnc(Br)c(OC(=O)C2NCCCO2)c1, -41, -41, >99
N=C(O)c1cncnn1: NC(=O)c1cncnn1, -50, -53, >99
N=C(O)c1cn[nH]c2c(OC(=O)c3ccccc3)c(F)nc1-2: NC(=O)c1cnnc2c(OC(=O)c3ccccc3)c(F)[nH]c12, -15, -20, >99
N=C(O)c1cnnc2c(OC(=O)c3ccccc3)c(F)[nH]c12: NC(=O)c1cnnc2c(OC(=O)c3ccccc3)c(F)[nH]c12, -55, -58, >99
NC(=O)C1C=NN=C2C1=NC(F)=C2OC(=O)c1ccccc1: NC(=O)c1cnnc2c(OC(=O)c3ccccc3)c(F)[nH]c12, -148, -147, >99
NC(O)=c1cnnc2c1=NC(F)=C2OC(=O)c1ccccc1: NC(=O)c1cnnc2c(OC(=O)c3ccccc3)c(F)[nH]c12, -72, -76, >99
N=C(O)c1cnnc2ccccc12: NC(=O)c1cnnc2ccccc12, -51, -53, >99